**Proton affinities (calculated, isolated molecules, 298.15 K, from a machine-learned potential, ±0.5 kcal/mol)**

BrCNc1ccccc1:

ion formed	atom	proton affinity (kcal/mol)
BrC[NH2+]c1ccccc1	N	207.5

Cc1ccc(C(N)(O)CC2CCC2)cc1:

ion formed	atom	proton affinity (kcal/mol)
Cc1ccc(C([NH3+])(O)CC2CCC2)cc1	N	224.5

CC(=O)C1CC(Br)CCC1=O:

ion formed	atom	proton affinity (kcal/mol)
CC(=[OH+])C1CC(Br)CCC1=O	O	209.0
CC(=O)C1CC(Br)CCC1=[OH+]	O	206.6

OB(O)c1cccc(Br)c1:

ion formed	atom	proton affinity (kcal/mol)
OB([OH2+])c1cccc(Br)c1	O	180.4

C#CCC(=O)NCOC:

ion formed	atom	proton affinity (kcal/mol)
C#CCC(=[OH+])NCOC	O	209.4

COC1COC(Cc2ccccc2)C1:

ion formed	atom	proton affinity (kcal/mol)
C[OH+]C1COC(Cc2ccccc2)C1	O	210.6
COC1C[OH+]C(Cc2ccccc2)C1	O	208.5